Proton affinities of C=C(C=CP(C)C)C(F)(F)F, calculated (isolated molecules, 298.15 K, ±0.02 eV):

| ion formed | atom | proton affinity (eV) |
| --- | --- | --- |
| C=C(C=C[PH+](C)C)C(F)(F)F | P | 9.808 |